Electron affinities of radicals (computed, isolated molecules, 298.15 K, ±1.9 kJ/mol):

radical               anion                  electron affinity (kJ/mol)
[CH2]S(=O)C(=O)C1CC1  [CH2-]S(=O)C(=O)C1CC1  200
CS(=O)C(=O)[C]1CC1    CS(=O)C(=O)[C-]1CC1    243
N=C[S]                N=C[S-]                276